## Enthalpies of isomers (computed, isolated molecules, 298.15 K)

### C8H12O3 (±0.02 eV)

isomer: enthalpy above the lowest of these (eV)
- C/C=C/C(=O)OCCC(C)=O: 0.000
- C=C(C)C(=O)CC(=O)COC: 1.052
- C=CCO[C@H](C=C)C(=O)OC: 1.537
- C#CCOCOCCC(C)=O: 2.521

### C19H26F2O2S (±0.015 eV)

- CC(C)(CC(F)F)c1cccc(O)c1S[C@H]1CC[C@H](OC2CC2)C1: 0.000
- CC(C)(CC(F)F)c1cccc(O)c1S[C@H]1CC[C@@H](OC2CC2)C1: 0.064

### C7H10O5 (±0.01 eV)

- O=C(O)C/C=C(\O)CCC(=O)O: 0.000
- O=C(O)C/C=C(/O)CCC(=O)O: 0.062